Calculated positions (bohr) and forces (hartree/bohr, ±0.00018), distorted molecules. Atoms in the order of the SMILES, hydrogens last

# FC(F)[C@H]1C=C1c1ccc(C(F)(F)F)cc1

Energy above the relaxed shape: 0.0384 hartree

| atom | x (bohr) | y (bohr) | z (bohr) | Fx (hartree/bohr) | Fy (hartree/bohr) | Fz (hartree/bohr) |
| --- | --- | --- | --- | --- | --- | --- |
| F1 | 6.119 | 3.864 | 0.012 | -0.0001 | -0.0001 | 0.0002 |
| C2 | 4.845 | 4.625 | -2.099 | 0.0004 | 0.0002 | -0.0003 |
| F3 | 5.972 | 6.805 | -2.870 | -0.0003 | -0.0003 | 0.0001 |
| C4 | 2.125 | 5.062 | -1.491 | 0.0005 | 0.0005 | 0.0003 |
| C5 | 0.147 | 4.634 | -3.484 | -0.0001 | -0.0003 | -0.0001 |
| C6 | 0.291 | 2.918 | -1.735 | 0.0001 | -0.0003 | 0.0003 |
| C7 | -0.539 | 0.623 | -0.521 | -0.0023 | 0.0042 | -0.0058 |
| C8 | 0.718 | -0.237 | 1.634 | -0.0010 | -0.0016 | 0.0003 |
| C9 | -0.071 | -2.435 | 2.831 | 0.0000 | 0.0002 | 0.0001 |
| C10 | -2.119 | -3.771 | 1.872 | 0.0020 | 0.0014 | 0.0004 |
| C11 | -2.915 | -6.195 | 3.107 | -0.0009 | -0.0007 | 0.0004 |
| F12 | -2.441 | -6.190 | 5.589 | 0.0000 | 0.0002 | -0.0007 |
| F13 | -1.687 | -8.182 | 2.126 | 0.0000 | 0.0002 | 0.0000 |
| F14 | -5.384 | -6.637 | 2.808 | 0.0003 | 0.0000 | 0.0000 |
| C15 | -3.379 | -2.934 | -0.281 | -0.0051 | 0.0007 | -0.0058 |
| C16 | -2.592 | -0.741 | -1.472 | -0.0382 | 0.0261 | -0.0653 |
| H17 | 5.124 | 3.200 | -3.561 | -0.0001 | 0.0001 | 0.0001 |
| H18 | 1.848 | 6.498 | -0.046 | 0.0000 | 0.0000 | -0.0002 |
| H19 | -0.726 | 5.414 | -5.140 | -0.0001 | 0.0001 | 0.0001 |
| H20 | 2.310 | 0.825 | 2.352 | -0.0002 | 0.0001 | -0.0004 |
| H21 | 0.888 | -3.100 | 4.505 | 0.0001 | 0.0000 | 0.0000 |
| H22 | -4.973 | -3.986 | -1.002 | 0.0004 | 0.0000 | 0.0003 |
| H23 | -3.854 | 0.137 | -3.636 | 0.0444 | -0.0305 | 0.0759 |

# C#CC/C(O)=C/C(=O)CC(C)C

Energy above the relaxed shape: 0.1232 hartree

| atom | x (bohr) | y (bohr) | z (bohr) | Fx (hartree/bohr) | Fy (hartree/bohr) | Fz (hartree/bohr) |
| --- | --- | --- | --- | --- | --- | --- |
| C1 | 5.794 | 4.480 | -5.389 | -0.0394 | 0.0280 | 0.0653 |
| C2 | 4.781 | 5.304 | -3.437 | 0.0599 | -0.0589 | -0.1102 |
| C3 | 4.182 | 5.892 | -1.007 | -0.1117 | 0.0769 | 0.0348 |
| C4 | 2.409 | 4.313 | 0.508 | 0.0157 | -0.0139 | -0.0103 |
| O5 | 1.494 | 5.199 | 2.569 | -0.0205 | 0.0018 | 0.0579 |
| C6 | 1.953 | 1.953 | -0.104 | -0.0446 | -0.0862 | -0.0706 |
| C7 | 0.110 | 0.208 | 1.080 | 0.0434 | 0.0939 | 0.0949 |
| O8 | -0.695 | 0.804 | 3.283 | 0.0038 | 0.0067 | -0.0283 |
| C9 | -0.198 | -2.253 | 0.276 | -0.1100 | -0.0842 | -0.0326 |
| C10 | -2.604 | -3.918 | 1.520 | 0.0051 | 0.0994 | 0.0293 |
| C11 | -5.128 | -2.296 | 0.724 | -0.0012 | -0.0561 | 0.0883 |
| C12 | -2.628 | -6.645 | 0.704 | -0.0684 | 0.0269 | 0.0260 |
| H13 | 6.294 | 3.692 | -7.116 | 0.0071 | -0.0046 | -0.0188 |
| H14 | 2.887 | 7.761 | -1.179 | 0.0296 | -0.0287 | 0.0072 |
| H15 | 5.603 | 6.418 | 0.167 | 0.0504 | 0.0158 | 0.0308 |
| H16 | 0.587 | 3.641 | 3.504 | 0.0108 | 0.0274 | -0.0244 |
| H17 | 2.264 | 1.299 | -2.076 | 0.0148 | 0.0094 | 0.0163 |
| H18 | -0.737 | -2.378 | -1.672 | 0.0030 | 0.0074 | -0.0209 |
| H19 | 1.293 | -3.436 | 0.389 | 0.0613 | -0.0283 | 0.0105 |
| H20 | -2.341 | -3.407 | 3.695 | -0.0086 | -0.0255 | -0.0432 |
| H21 | -5.058 | -0.395 | 1.524 | 0.0052 | -0.0013 | -0.0122 |
| H22 | -6.737 | -3.266 | 1.994 | 0.0284 | 0.0193 | -0.0342 |
| H23 | -5.575 | -2.496 | -1.193 | -0.0061 | 0.0028 | -0.0278 |
| H24 | -2.717 | -6.596 | -1.300 | -0.0113 | -0.0086 | -0.0208 |
| H25 | -0.902 | -7.400 | 1.139 | 0.0385 | -0.0320 | 0.0194 |
| H26 | -4.426 | -7.588 | 1.676 | 0.0448 | 0.0124 | -0.0262 |

# CS[C@H]1C(=O)NC(=O)[C@@H]1O

Energy above the relaxed shape: 0.0173 hartree

| atom | x (bohr) | y (bohr) | z (bohr) | Fx (hartree/bohr) | Fy (hartree/bohr) | Fz (hartree/bohr) |
| --- | --- | --- | --- | --- | --- | --- |
| C1 | -0.206 | -3.041 | 4.550 | 0.0006 | 0.0001 | 0.0006 |
| S2 | -0.072 | 0.204 | 3.535 | 0.0000 | -0.0001 | 0.0002 |
| C3 | 0.728 | -0.193 | 0.238 | 0.0009 | 0.0006 | 0.0004 |
| C4 | -1.455 | -1.348 | -1.233 | -0.0025 | 0.0022 | -0.0037 |
| O5 | -2.360 | -3.420 | -0.985 | 0.0002 | -0.0015 | 0.0011 |
| N6 | -2.266 | 0.435 | -2.979 | -0.0048 | -0.0155 | 0.0067 |
| C7 | -0.798 | 2.578 | -3.074 | 0.0195 | -0.1386 | 0.1283 |
| O8 | -0.954 | 4.141 | -4.459 | -0.0153 | 0.1582 | -0.1396 |
| C9 | 1.175 | 2.388 | -0.975 | 0.0010 | -0.0054 | 0.0061 |
| O10 | 3.623 | 2.501 | -2.010 | 0.0002 | 0.0006 | -0.0009 |
| H11 | -1.694 | -4.057 | 3.573 | -0.0003 | -0.0002 | -0.0003 |
| H12 | 1.607 | -3.960 | 4.242 | -0.0002 | 0.0001 | 0.0000 |
| H13 | -0.599 | -2.983 | 6.566 | 0.0000 | -0.0001 | -0.0002 |
| H14 | 2.403 | -1.374 | 0.047 | 0.0000 | -0.0003 | 0.0002 |
| H15 | -3.673 | 0.084 | -4.214 | 0.0002 | -0.0005 | 0.0006 |
| H16 | 0.852 | 3.925 | 0.370 | 0.0002 | 0.0002 | 0.0002 |
| H17 | 3.699 | 3.978 | -3.069 | 0.0004 | -0.0001 | 0.0002 |